## Enthalpies of isomers (computed, isolated molecules, 298.15 K)

### C9H14O2 (±0.9 kJ/mol)

| isomer | ΔH relative to the lowest isomer listed (kJ/mol) |
| --- | --- |
| O=C[C@@H](/C=C/C1CC1)CCO | 0.0 |
| O=C[C@@H](/C=C\C1CC1)CCO | 3.2 |

### C15H14O3 (±1.2 kJ/mol)

| isomer | ΔH relative to the lowest isomer listed (kJ/mol) |
| --- | --- |
| COc1ccc([C@@H]2O[C@H]2Oc2ccccc2)cc1 | 0.0 |
| COc1ccc([C@@H]2O[C@@H]2Oc2ccccc2)cc1 | 2.6 |

### C9H12N2O2 (±2 kJ/mol)

| isomer | ΔH relative to the lowest isomer listed (kJ/mol) |
| --- | --- |
| NCCNc1cccc(C(=O)O)c1 | 0.0 |
| CC(=O)NCNc1cccc(O)c1 | 7.9 |
| CC(=O)Nc1cccc(NCO)c1 | 11.1 |
| NC(=O)c1cccc(NCCO)c1 | 14.8 |
| NCc1cccc(NCC(=O)O)c1 | 15.1 |
| NC(=O)CNc1cccc(CO)c1 | 18.3 |
| CC(=O)Nc1cccc(OCN)c1 | 26.0 |
| NCCOc1cccc(C(N)=O)c1 | 32.4 |
| COC(=O)CNc1cccc(N)c1 | 33.9 |
| CC(=O)Oc1cccc(NCN)c1 | 36.9 |
| COC(=O)c1cccc(NCN)c1 | 37.5 |
| COc1cccc(NCC(N)=O)c1 | 42.1 |

### C9H15NO2Si (±1 kJ/mol)

| isomer | ΔH relative to the lowest isomer listed (kJ/mol) |
| --- | --- |
| CC#C/C=N\OC(=O)C[Si](C)(C)C | 0.0 |
| CC#C/C=N/OC(=O)C[Si](C)(C)C | 2.0 |

### C5H15NOSi (±1.5 kJ/mol)

| isomer | ΔH relative to the lowest isomer listed (kJ/mol) |
| --- | --- |
| CN(C)C[SiH2]CCO | 0.0 |
| COC[SiH2]CN(C)C | 76.6 |

### C13H15N3S (±3 kJ/mol)

| isomer | ΔH relative to the lowest isomer listed (kJ/mol) |
| --- | --- |
| CSc1cccc(CCCc2ncncn2)c1 | 0.0 |
| C(=N\c1cccc2sncc12)/[C@@H]1CCCNC1 | 53.9 |
| c1ccc2c(c1)CC(CCCc1nnsn1)C2 | 55.4 |
| CN(c1ccns1)[C@@H]1CNCc2ccccc21 | 73.7 |
| Cc1ccc(Sc2nnccc2C)cc1CN | 108.0 |

### C4H6BrNO2 (±0.8 kJ/mol)

| isomer | ΔH relative to the lowest isomer listed (kJ/mol) |
| --- | --- |
| O=C(CCO)/N=C\Br | 0.0 |
| O=C(CCO)/N=C/Br | 9.4 |

### C8H14Si (±1.7 kJ/mol)

| isomer | ΔH relative to the lowest isomer listed (kJ/mol) |
| --- | --- |
| C[Si](C)(C)C1C=CC=C1 | 0.0 |
| C#C/C(C)=C\[Si](C)(C)C | 134.7 |